Vibrations, calculated (isolated molecules, harmonic):

O=C(Cc1nnn[nH]1)[C@]12CCCC[C@@H]1SCS2, C10H14N4OS2:

Harmonic vibrations (cm^-1): 20, 39, 59, 93, 109, 134, 160, 170, 192, 239, 269, 307, 329, 361, 369, 384, 411, 430, 463, 511, 545, 617, 634, 695, 706, 722, 740, 754, 776, 806, 830, 854, 874, 889, 917, 945, 954, 963, 999, 1023, 1064, 1069, 1079, 1088, 1095, 1105, 1109, 1134, 1143, 1175, 1213, 1218, 1251, 1267, 1275, 1287, 1303, 1342, 1348, 1361, 1363, 1372, 1382, 1391, 1464, 1472, 1475, 1492, 1495, 1504, 1509, 1590, 1746, 3021, 3030, 3036, 3047, 3061, 3064, 3073, 3090, 3093, 3102, 3123, 3135, 3167, 3641
Zero-point energy: 647 kJ/mol
Entropy at 298.15 K (vibrations below 60 cm^-1 counted as 60): 519.5 J/(mol K)
Rotational constants (GHz): 0.718, 0.282, 0.257

O=C(Cc1nnn[nH]1)[C@H]1Cc2ccccc2CCS1, C13H14N4OS:

Harmonic vibrations (cm^-1): 34, 39, 60, 78, 102, 136, 164, 189, 210, 240, 265, 284, 306, 332, 345, 362, 413, 436, 499, 513, 566, 585, 627, 644, 650, 675, 705, 722, 737, 749, 771, 775, 787, 823, 889, 908, 926, 930, 946, 971, 990, 1005, 1006, 1011, 1038, 1067, 1070, 1081, 1083, 1108, 1120, 1170, 1174, 1179, 1193, 1214, 1225, 1237, 1246, 1262, 1293, 1314, 1325, 1339, 1349, 1361, 1368, 1370, 1453, 1470, 1477, 1481, 1490, 1497, 1532, 1591, 1628, 1652, 1769, 3034, 3035, 3044, 3050, 3059, 3082, 3096, 3125, 3131, 3170, 3174, 3194, 3208, 3639
Zero-point energy: 686 kJ/mol
Entropy at 298.15 K (vibrations below 60 cm^-1 counted as 60): 527.0 J/(mol K)
Rotational constants (GHz): 0.581, 0.317, 0.248